Conformers of C[Si](C)(CC(F)F)[C@@H]1C[C@@H](O)[C@H](C=O)CN1, calculated (gas phase, atoms numbered as in the SMILES, hydrogens last, ±0.4 kJ/mol)

{"conformer": "1", "shape": "C1-Si2-C4-C5 -83°; Si2-C4-C5-F6 174°; C1-Si2-C8-C9 -62°; C9-C10-O11-H30 -175°; C10-C12-C13-O14 -122°; Si2 on C8 equatorial; O11 on C10 axial; C13 on C12 axial", "delta_e_kj_per_mol": 0.00}
{"conformer": "2", "shape": "C1-Si2-C4-C5 -149°; Si2-C4-C5-F6 -172°; C1-Si2-C8-C9 -43°; C9-C10-O11-H30 -58°; C10-C12-C13-O14 -8°; Si2 on C8 equatorial; O11 on C10 axial; C13 on C12 axial", "delta_e_kj_per_mol": 4.72}
{"conformer": "3", "shape": "C1-Si2-C4-C5 -42°; Si2-C4-C5-F6 -175°; C1-Si2-C8-C9 -167°; C9-C10-O11-H30 50°; C10-C12-C13-O14 -7°; Si2 on C8 equatorial; O11 on C10 axial; C13 on C12 axial", "delta_e_kj_per_mol": 8.82}
{"conformer": "4", "shape": "C1-Si2-C4-C5 163°; Si2-C4-C5-F6 59°; C1-Si2-C8-C9 159°; C9-C10-O11-H30 -65°; C10-C12-C13-O14 -5°; Si2 on C8 equatorial; O11 on C10 axial; C13 on C12 axial", "delta_e_kj_per_mol": 10.15}
{"conformer": "5", "shape": "C1-Si2-C4-C5 -72°; Si2-C4-C5-F6 58°; C1-Si2-C8-C9 -49°; C9-C10-O11-H30 50°; C10-C12-C13-O14 -8°; Si2 on C8 equatorial; O11 on C10 axial; C13 on C12 axial", "delta_e_kj_per_mol": 10.41}